**Electron affinities of radicals (computed, isolated molecules, 298.15 K, ±1.8 kJ/mol)**

radical: anion | electron affinity (kJ/mol)
[O]CC(Br)CO: [O-]CC(Br)CO | 290.3